Reaction thermochemistry, calculated (gas phase, 298.15 K, ±3 kJ/mol)

| reaction | type | reaction enthalpy (kJ/mol) | ΔG (kJ/mol) | log10 K |
| --- | --- | --- | --- | --- |
| O=[N+]([O-])c1noc2c1CNCC2 + O (water) -> c1noc2c1CNCC2 + O[N+](=O)[O-] (nitric acid) | reverse of the nitration of the aromatic ring with nitric acid | 98 | 93 | -16.3 |
| ClC1NCCc2oncc21 + Cl (hydrogen chloride) -> c1noc2c1CNCC2 + ClCl (chlorine) | reverse of the chlorination of a saturated carbon | 148 | 145 | -25.5 |
| ClC1CNCc2cnoc21 + Cl (hydrogen chloride) -> c1noc2c1CNCC2 + ClCl (chlorine) | reverse of the chlorination of a saturated carbon | 121 | 119 | -20.8 |
| Clc1noc2c1CNCC2 + Cl (hydrogen chloride) -> c1noc2c1CNCC2 + ClCl (chlorine) | reverse of the chlorination of the aromatic ring | 114 | 113 | -19.7 |